## Conformers, calculated (gas phase, atoms numbered as in the SMILES, hydrogens last, ±0.4 kJ/mol)

### CC[C@H]1CC[C@H](Oc2ccccc2)C1

conformer: shape | relative energy (kJ/mol)
1: C1-C2-C3-C4 63°; C5-C6-O7-C8 74°; C6-O7-C8-C9 180° | 0.00
2: C1-C2-C3-C4 179°; C5-C6-O7-C8 168°; C6-O7-C8-C9 -177° | 0.84
3: C1-C2-C3-C4 64°; C5-C6-O7-C8 168°; C6-O7-C8-C9 2° | 0.95
4: C1-C2-C3-C4 63°; C5-C6-O7-C8 171°; C6-O7-C8-C9 -4° | 1.46

### CC[C@H]1CC[C@@H](Oc2ccccc2)C1

1: C1-C2-C3-C4 179°; C5-C6-O7-C8 -171°; C6-O7-C8-C9 177° | 0.00
2: C1-C2-C3-C4 63°; C5-C6-O7-C8 -172°; C6-O7-C8-C9 -3° | 0.08
3: C1-C2-C3-C4 180°; C5-C6-O7-C8 -76°; C6-O7-C8-C9 0° | 0.85
4: C1-C2-C3-C4 65°; C5-C6-O7-C8 -77°; C6-O7-C8-C9 -176° | 1.07
5: C1-C2-C3-C4 178°; C5-C6-O7-C8 -168°; C6-O7-C8-C9 3° | 5.53

### CC[C@H]1CC[C@H](S)C1

1: C1-C2-C3-C4 63°; C5-C6-S7-H20 180° | 0.00
2: C1-C2-C3-C4 179°; C5-C6-S7-H20 -170° | 0.52
3: C1-C2-C3-C4 64°; C5-C6-S7-H20 56° | 2.09
4: C1-C2-C3-C4 -65°; C5-C6-S7-H20 -179° | 4.47
5: C1-C2-C3-C4 -56°; C5-C6-S7-H20 59° | 4.75

### CC[C@H]1CC[C@@H](S)C1

1: C1-C2-C3-C4 63°; C5-C6-S7-H20 -178° | 0.00
2: C1-C2-C3-C4 178°; C5-C6-S7-H20 -177° | 0.33
3: C1-C2-C3-C4 63°; C5-C6-S7-H20 -63° | 0.36
4: C1-C2-C3-C4 178°; C5-C6-S7-H20 -63° | 1.26
5: C1-C2-C3-C4 -66°; C5-C6-S7-H20 -178° | 5.19

### CC[C@H]1CC[C@H]([SiH3])C1

conformer: shape; relative energy (kJ/mol)
1: C1-C2-C3-C4 178°; 0.00
2: C1-C2-C3-C4 63°; 0.16
3: C1-C2-C3-C4 178°; 4.88
4: C1-C2-C3-C4 -56°; 5.43
5: C1-C2-C3-C4 -63°; 10.33

### CC[C@H]1CC[C@H](c2ccc(C)cc2)C1

conformer: shape | relative energy (kJ/mol)
1: C1-C2-C3-C4 179°; C5-C6-C7-C8 -68° | 0.00
2: C1-C2-C3-C4 64°; C5-C6-C7-C8 -67° | 0.44
3: C1-C2-C3-C4 62°; C5-C6-C7-C8 -169° | 3.25
4: C1-C2-C3-C4 176°; C5-C6-C7-C8 -169° | 3.28
5: C1-C2-C3-C4 69°; C5-C6-C7-C8 128° | 3.56